Conformers, calculated (isolated molecules, atoms numbered as in the SMILES, hydrogens last, ±0.1 kcal/mol)

**CO[C@@](O)(CB(O)O)c1ccc(F)cc1**

conformer	shape	energy above the lowest (kcal/mol)
1	C1-O2-C3-O4 59°; O2-C3-O4-H19 67°; O2-C3-C5-B6 -58°; C3-C5-B6-O7 -152°; C5-B6-O7-H22 -177°; hydrogen bond O8-H···O2 1.90 Å	0.00
2	C1-O2-C3-O4 57°; O2-C3-O4-H19 70°; O2-C3-C5-B6 -55°; C3-C5-B6-O7 129°; C5-B6-O7-H22 -4°; hydrogen bond O4-H···O8 1.96 Å	0.40
3	C1-O2-C3-O4 57°; O2-C3-O4-H19 70°; O2-C3-C5-B6 53°; C3-C5-B6-O7 140°; C5-B6-O7-H22 -5°; hydrogen bond O8-H···O2 1.94 Å	2.45
4	C1-O2-C3-O4 57°; O2-C3-O4-H19 153°; O2-C3-C5-B6 -178°; C3-C5-B6-O7 -138°; C5-B6-O7-H22 3°; hydrogen bond O4-H···O8 1.95 Å	3.59
5	C1-O2-C3-O4 -66°; O2-C3-O4-H19 -60°; O2-C3-C5-B6 63°; C3-C5-B6-O7 110°; C5-B6-O7-H22 -179°	7.30

**C[Si](C)(C)[C@@H]1CC[C@H]2CC[C@H]2C1**

conformer	shape	energy above the lowest (kcal/mol)
1	C1-Si2-C5-C6 -61°	0.00
2	C1-Si2-C5-C6 -160°	1.74
3	C1-Si2-C5-C6 -169°	2.69

**FC(F)(F)c1ccc([C@@H]2C[N@]2CCl)cc1**

conformer	shape	energy above the lowest (kcal/mol)
1	F1-C2-C5-C6 84°; C7-C8-C9-C10 152°; C10-N11-C12-Cl13 -161°	0.00
2	F1-C2-C5-C6 81°; C7-C8-C9-C10 154°; C10-N11-C12-Cl13 87°	0.56
3	F1-C2-C5-C6 104°; C7-C8-C9-C10 -28°; C10-N11-C12-Cl13 86°	0.56

**C=CN1CCO[C@@H](OC(C)=O)C1**

conformer	shape	energy above the lowest (kcal/mol)
1	C1-C2-N3-C4 -9°; O6-C7-O8-C9 -158°; C7-O8-C9-C10 179°	0.00
2	C1-C2-N3-C4 143°; O6-C7-O8-C9 -155°; C7-O8-C9-C10 -179°	0.07
3	C1-C2-N3-C4 9°; O6-C7-O8-C9 -83°; C7-O8-C9-C10 175°	0.62
4	C1-C2-N3-C4 8°; O6-C7-O8-C9 -157°; C7-O8-C9-C10 177°	1.42
5	C1-C2-N3-C4 -143°; O6-C7-O8-C9 -155°; C7-O8-C9-C10 177°	1.63

**O=C(O)c1cccc(C(=O)CF)c1**

conformer	shape	energy above the lowest (kcal/mol)
1	O1-C2-O3-H14 0°; O1-C2-C4-C5 1°; C7-C8-C9-O10 14°; C8-C9-C11-F12 42°	0.00
2	O1-C2-O3-H14 0°; O1-C2-C4-C5 -178°; C7-C8-C9-O10 15°; C8-C9-C11-F12 43°	0.06
3	O1-C2-O3-H14 0°; O1-C2-C4-C5 0°; C7-C8-C9-O10 -163°; C8-C9-C11-F12 40°	0.18
4	O1-C2-O3-H14 0°; O1-C2-C4-C5 180°; C7-C8-C9-O10 -162°; C8-C9-C11-F12 39°	0.56
5	O1-C2-O3-H14 0°; O1-C2-C4-C5 180°; C7-C8-C9-O10 180°; C8-C9-C11-F12 -180°	1.24

**NC[C@@H](Br)B(O)O**

conformer	shape	energy above the lowest (kcal/mol)
1	H8-N1-C2-C3 -77°; N1-C2-C3-Br4 173°; C2-C3-B5-O6 -143°; C3-B5-O6-H13 5°; C3-B5-O7-H14 -3°; hydrogen bond O7-H···N1 1.92 Å	0.00
2	H8-N1-C2-C3 -170°; N1-C2-C3-Br4 -69°; C2-C3-B5-O6 61°; C3-B5-O6-H13 -179°; C3-B5-O7-H14 3°	0.50
3	H8-N1-C2-C3 -174°; N1-C2-C3-Br4 -71°; C2-C3-B5-O6 60°; C3-B5-O6-H13 -4°; C3-B5-O7-H14 3°	4.12